## Computed enthalpies of homolysis (isolated molecules, 298.15 K, some bonds left out, ±0.5 kcal/mol)

### C#CC(O)C(=O)OCOC(C)=O

| bond | radicals formed | enthalpy of homolysis (kcal/mol) |
| --- | --- | --- |
| C-H | [C]#CC(O)C(=O)OCOC(C)=O + hydrogen atom, [H] | 133.3 |
| O-H | C#CC([O])C(=O)OCOC(C)=O + hydrogen atom, [H] | 112.6 |
| C-C | [C]#C + CC(=O)OCOC(=O)[CH]O | 105.9 |
| C-H | C#CC(O)C(=O)O[CH]OC(C)=O + hydrogen atom, [H] | 101.5 |
| C-H | C#CC(O)C(=O)OCOC([CH2])=O + hydrogen atom, [H] | 99.5 |
| C-O | C#CC(O)[C]=O + CC(=O)OC[O] | 97.7 |
| C-O | C#CC(O)C(=O)OC[O] + acetyl radical, C[C]=O | 96.8 |
| C-C | C#CC(O)C(=O)OCO[C]=O + methyl radical, [CH3] | 95.8 |
| C-O | C#CC(O)C(=O)O[CH2] + CC([O])=O | 90.1 |
| C-O | C#C[CH]C(=O)OCOC(C)=O + hydroxyl radical, [OH] | 78.4 |
| C-H | C#C[C](O)C(=O)OCOC(C)=O + hydrogen atom, [H] | 76.3 |
| C-C | C#C[CH]O + CC(=O)OCO[C]=O | 75.7 |

### C#CC(O)C(=O)OCSC

| bond | radicals formed | enthalpy of homolysis (kcal/mol) |
| --- | --- | --- |
| C-H | [C]#CC(O)C(=O)OCSC + hydrogen atom, [H] | 133.5 |
| O-H | C#CC([O])C(=O)OCSC + hydrogen atom, [H] | 111.9 |
| C-C | [C]#C + CSCOC(=O)[CH]O | 105.2 |
| C-O | C#CC(O)[C]=O + CSC[O] | 98.4 |
| C-H | C#CC(O)C(=O)OCS[CH2] + hydrogen atom, [H] | 95.1 |
| C-H | C#CC(O)C(=O)O[CH]SC + hydrogen atom, [H] | 94.8 |
| C-H | C#C[C](O)C(=O)OCSC + hydrogen atom, [H] | 78.5 |
| C-O | C#C[CH]C(=O)OCSC + hydroxyl radical, [OH] | 78.5 |
| C-C | C#C[CH]O + CSCO[C]=O | 75.4 |
| C-S | C#CC(O)C(=O)OC[S] + methyl radical, [CH3] | 73.9 |
| C-S | C#CC(O)C(=O)O[CH2] + C[S] | 72.7 |

### C#CCOC(=O)C(O)C#C

| bond | radicals formed | enthalpy of homolysis (kcal/mol) |
| --- | --- | --- |
| C-H | [C]#CCOC(=O)C(O)C#C + hydrogen atom, [H] | 134.0 |
| C-H | [C]#CC(O)C(=O)OCC#C + hydrogen atom, [H] | 133.6 |
| C-C | [C]#C + C#CC(O)C(=O)O[CH2] | 121.4 |
| O-H | C#CCOC(=O)C([O])C#C + hydrogen atom, [H] | 112.0 |
| C-C | C#CCOC(=O)[CH]O + [C]#C | 105.1 |
| C-O | C#CC[O] + C#CC(O)[C]=O | 101.0 |
| C-H | C#C[CH]OC(=O)C(O)C#C + hydrogen atom, [H] | 88.2 |
| C-O | C#C[CH]C(=O)OCC#C + hydroxyl radical, [OH] | 78.5 |
| C-C | C#CCO[C]=O + C#C[CH]O | 75.8 |
| C-H | C#CCOC(=O)[C](O)C#C + hydrogen atom, [H] | 75.4 |

### C#CCOC(=O)C(O)C#N

| bond | radicals formed | enthalpy of homolysis (kcal/mol) |
| --- | --- | --- |
| C-H | [C]#CCOC(=O)C(O)C#N + hydrogen atom, [H] | 134.1 |
| C-C | [C]#C + [CH2]OC(=O)C(O)C#N | 121.8 |
| O-H | C#CCOC(=O)C([O])C#N + hydrogen atom, [H] | 112.5 |
| C-O | C#CC[O] + N#CC(O)[C]=O | 102.6 |
| C-C | C#CCOC(=O)[CH]O + [C]#N | 98.0 |
| C-H | C#C[CH]OC(=O)C(O)C#N + hydrogen atom, [H] | 88.9 |
| C-O | C#CCOC(=O)[CH]C#N + hydroxyl radical, [OH] | 82.7 |
| C-H | C#CCOC(=O)[C](O)C#N + hydrogen atom, [H] | 81.4 |
| C-O | C#C[CH2] + N#CC(O)C([O])=O | 79.7 |
| C-C | C#CCO[C]=O + N#C[CH]O | 77.8 |